Effects of one substituent, computed (isolated molecules, 298.15 K, machine-learned potential, ±0.5 kcal/mol):

Bond dissociation enthalpy:

substituent     molecule                         product                         bond dissociation enthalpy (kcal/mol)
acetamido       C#Cc1ccc(NC(C)=O)s1              C#Cc1c[c]c(NC(C)=O)s1 + [H]     116.3
phenyl          C#Cc1ccc(-c2ccccc2)s1            C#Cc1c[c]c(-c2ccccc2)s1 + [H]   115.3
ethyl           C#Cc1ccc(CC)s1                   C#Cc1c[c]c(CC)s1 + [H]          115.5
fluoro          C#Cc1ccc(F)s1                    C#Cc1c[c]c(F)s1 + [H]           118.1
acetoxy         C#Cc1ccc(OC(C)=O)s1              C#Cc1c[c]c(OC(C)=O)s1 + [H]     116.4
chloro          C#Cc1ccc(Cl)s1                   C#Cc1c[c]c(Cl)s1 + [H]          117.4
methylthio      C#Cc1ccc(SC)s1                   C#Cc1c[c]c(SC)s1 + [H]          116.3
vinyl           C#Cc1ccc(C=C)s1                  C#Cc1c[c]c(C=C)s1 + [H]         115.9
formyl          C#Cc1ccc(C=O)s1                  C#Cc1c[c]c(C=O)s1 + [H]         116.2
H               2-ethynylthiophene (C#Cc1cccs1)  C#Cc1c[c]cs1 + [H]              115.7
2-thienyl       C#Cc1ccc(-c2cccs2)s1             C#Cc1c[c]c(-c2cccs2)s1 + [H]    115.8
methylsulfonyl  C#Cc1ccc(S(C)(=O)=O)s1           C#Cc1c[c]c(S(C)(=O)=O)s1 + [H]  117.5
aminomethyl     C#Cc1ccc(CN)s1                   C#Cc1c[c]c(CN)s1 + [H]          115.3
dimethylamino   C#Cc1ccc(N(C)C)s1                C#Cc1c[c]c(N(C)C)s1 + [H]       115.8
carbamoyl       C#Cc1ccc(C(N)=O)s1               C#Cc1c[c]c(C(N)=O)s1 + [H]      114.7
hydroxymethyl   C#Cc1ccc(CO)s1                   C#Cc1c[c]c(CO)s1 + [H]          115.7
acetyl          C#Cc1ccc(C(C)=O)s1               C#Cc1c[c]c(C(C)=O)s1 + [H]      115.4

Deprotonation enthalpy:

substituent      molecule              product                  deprotonation enthalpy (kcal/mol)
tert-butyl       CC(C=O)CC(C)(C)C      C[C-](C=O)CC(C)(C)C      360.2
methylsulfonyl   CC(C=O)CS(C)(=O)=O    C[C-](C=O)CS(C)(=O)=O    342.4
acetamido        CC(=O)NCC(C)C=O       CC(=O)NC[C-](C)C=O       350.1
formyl           CC(C=O)CC=O           C[C-](C=O)CC=O           353.7
methylthio       CSCC(C)C=O            CSC[C-](C)C=O            353.8
fluoro           CC(C=O)CF             C[C-](C=O)CF             352.4
carbamoyl        CC(C=O)CC(N)=O        C[C-](C=O)CC(N)=O        347.5
acetoxy          CC(=O)OCC(C)C=O       CC(=O)OC[C-](C)C=O       353.3
ethynyl          C#CCC(C)C=O           C#CC[C-](C)C=O           359.0
H                CC(C)C=O              C[C-](C)C=O              365.6
mercapto         CC(C=O)CS             C[C-](C=O)CS             355.5
acetyl           CC(=O)CC(C)C=O        CC(=O)C[C-](C)C=O        353.8
aminomethyl      CC(C=O)CCN            C[C-](C=O)CCN            361.0
hydroxy          CC(C=O)CO             C[C-](C=O)CO             355.3
cyano            CC(C=O)CC#N           C[C-](C=O)CC#N           351.1
isopropyl        CC(C)CC(C)C=O         C[C-](C=O)CC(C)C         362.2
methoxycarbonyl  COC(=O)CC(C)C=O       COC(=O)C[C-](C)C=O       357.3
nitro            CC(C=O)C[N+](=O)[O-]  C[C-](C=O)C[N+](=O)[O-]  346.2
hydroxymethyl    CC(C=O)CCO            C[C-](C=O)CCO            351.8
methyl           CCC(C)C=O             CC[C-](C)C=O             364.3
ethyl            CCCC(C)C=O            CCC[C-](C)C=O            363.4
dimethylamino    CC(C=O)CN(C)C         C[C-](C=O)CN(C)C         360.2
cyclopropyl      CC(C=O)CC1CC1         C[C-](C=O)CC1CC1         363.1
amino            CC(C=O)CN             C[C-](C=O)CN             361.2
methoxy          COCC(C)C=O            COC[C-](C)C=O            356.9
benzyl           CC(C=O)CCc1ccccc1     C[C-](C=O)CCc1ccccc1     360.0
vinyl            C=CCC(C)C=O           C=CC[C-](C)C=O           361.1
trifluoromethyl  CC(C=O)CC(F)(F)F      C[C-](C=O)CC(F)(F)F      353.5
phenyl           CC(C=O)Cc1ccccc1      C[C-](C=O)Cc1ccccc1      358.4

Proton affinity:

substituent      molecule                           product                                proton affinity (kcal/mol)
H                c1ccc2nc(C3CC3)ccc2c1              c1ccc2[nH+]c(C3CC3)ccc2c1              232.5
methylsulfonyl   CS(=O)(=O)c1ccc2ccc(C3CC3)nc2c1    CS(=O)(=O)c1ccc2ccc(C3CC3)[nH+]c2c1    226.2
trifluoromethyl  FC(F)(F)c1ccc2ccc(C3CC3)nc2c1      FC(F)(F)c1ccc2ccc(C3CC3)[nH+]c2c1      226.1
cyano            N#Cc1ccc2ccc(C3CC3)nc2c1           N#Cc1ccc2ccc(C3CC3)[nH+]c2c1           223.5
methyl           Cc1ccc2ccc(C3CC3)nc2c1             Cc1ccc2ccc(C3CC3)[nH+]c2c1             234.8
hydroxymethyl    OCc1ccc2ccc(C3CC3)nc2c1            OCc1ccc2ccc(C3CC3)[nH+]c2c1            234.7
cyclopropyl      c1cc2ccc(C3CC3)nc2cc1C1CC1         c1cc2ccc(C3CC3)[nH+]c2cc1C1CC1         235.9
acetamido        CC(=O)Nc1ccc2ccc(C3CC3)nc2c1       CC(=O)Nc1ccc2ccc(C3CC3)[nH+]c2c1       237.9
isopropyl        CC(C)c1ccc2ccc(C3CC3)nc2c1         CC(C)c1ccc2ccc(C3CC3)[nH+]c2c1         235.4
fluoro           Fc1ccc2ccc(C3CC3)nc2c1             Fc1ccc2ccc(C3CC3)[nH+]c2c1             229.5
aminomethyl      NCc1ccc2ccc(C3CC3)nc2c1            NCc1ccc2ccc(C3CC3)[nH+]c2c1            236.7
acetoxy          CC(=O)Oc1ccc2ccc(C3CC3)nc2c1       CC(=O)Oc1ccc2ccc(C3CC3)[nH+]c2c1       233.9
hydroxy          Oc1ccc2ccc(C3CC3)nc2c1             Oc1ccc2ccc(C3CC3)[nH+]c2c1             233.1
dimethylamino    CN(C)c1ccc2ccc(C3CC3)nc2c1         CN(C)c1ccc2ccc(C3CC3)[nH+]c2c1         241.7
bromo            Brc1ccc2ccc(C3CC3)nc2c1            Brc1ccc2ccc(C3CC3)[nH+]c2c1            229.4
acetyl           CC(=O)c1ccc2ccc(C3CC3)nc2c1        CC(=O)c1ccc2ccc(C3CC3)[nH+]c2c1        228.9
carbamoyl        NC(=O)c1ccc2ccc(C3CC3)nc2c1        NC(=O)c1ccc2ccc(C3CC3)[nH+]c2c1        229.6
chloro           Clc1ccc2ccc(C3CC3)nc2c1            Clc1ccc2ccc(C3CC3)[nH+]c2c1            229.4
ethynyl          C#Cc1ccc2ccc(C3CC3)nc2c1           C#Cc1ccc2ccc(C3CC3)[nH+]c2c1           231.4
methylthio       CSc1ccc2ccc(C3CC3)nc2c1            CSc1ccc2ccc(C3CC3)[nH+]c2c1            233.8
methoxy          COc1ccc2ccc(C3CC3)nc2c1            COc1ccc2ccc(C3CC3)[nH+]c2c1            234.6
mercapto         Sc1ccc2ccc(C3CC3)nc2c1             Sc1ccc2ccc(C3CC3)[nH+]c2c1             231.8
methoxycarbonyl  COC(=O)c1ccc2ccc(C3CC3)nc2c1       COC(=O)c1ccc2ccc(C3CC3)[nH+]c2c1       230.3
carboxy          O=C(O)c1ccc2ccc(C3CC3)nc2c1        O=C(O)c1ccc2ccc(C3CC3)[nH+]c2c1        228.2
vinyl            C=Cc1ccc2ccc(C3CC3)nc2c1           C=Cc1ccc2ccc(C3CC3)[nH+]c2c1           233.0
formyl           O=Cc1ccc2ccc(C3CC3)nc2c1           O=Cc1ccc2ccc(C3CC3)[nH+]c2c1           226.4
nitro            O=[N+]([O-])c1ccc2ccc(C3CC3)nc2c1  O=[N+]([O-])c1ccc2ccc(C3CC3)[nH+]c2c1  223.1
amino            Nc1ccc2ccc(C3CC3)nc2c1             Nc1ccc2ccc(C3CC3)[nH+]c2c1             239.0
ethyl            CCc1ccc2ccc(C3CC3)nc2c1            CCc1ccc2ccc(C3CC3)[nH+]c2c1            234.2
tert-butyl       CC(C)(C)c1ccc2ccc(C3CC3)nc2c1      CC(C)(C)c1ccc2ccc(C3CC3)[nH+]c2c1      235.9